Calculated conformers (gas phase, atoms numbered as in the SMILES, hydrogens last, from a machine-learned potential, ±0.4 kJ/mol)

**O=C(O)C[C@H]1N[C@@H]1C(=O)O**

conformer	shape	relative energy (kJ/mol)
1	O1-C2-O3-H11 0°; O1-C2-C4-C5 1°; C2-C4-C5-N6 -156°; N6-C7-C8-O9 -20°; C7-C8-O10-H17 178°	0.00
2	O1-C2-O3-H11 0°; O1-C2-C4-C5 13°; C2-C4-C5-N6 88°; N6-C7-C8-O9 -19°; C7-C8-O10-H17 179°	0.30
3	O1-C2-O3-H11 1°; O1-C2-C4-C5 -95°; C2-C4-C5-N6 -153°; N6-C7-C8-O9 -20°; C7-C8-O10-H17 179°	3.70
4	O1-C2-O3-H11 0°; O1-C2-C4-C5 -6°; C2-C4-C5-N6 -157°; N6-C7-C8-O9 154°; C7-C8-O10-H17 -179°	7.41
5	O1-C2-O3-H11 1°; O1-C2-C4-C5 -82°; C2-C4-C5-N6 65°; N6-C7-C8-O9 176°; C7-C8-O10-H17 7°; hydrogen bond O10-H···N6 1.98 Å	12.83

**NCc1ncc(C(=O)OC=O)n1C(=O)n1nnc(S(N)(=O)=O)n1**

conformer	shape	relative energy (kJ/mol)
1	H24-N1-C2-C3 76°; N1-C2-C3-N4 -120°; C5-C6-C7-O8 -166°; C6-C7-O9-C10 161°; C7-O9-C10-O11 167°	0.00
2	H24-N1-C2-C3 79°; N1-C2-C3-N4 -131°; C5-C6-C7-O8 4°; C6-C7-O9-C10 -171°; C7-O9-C10-O11 169°; hydrogen bond N20-H···O11 2.29 Å	1.00
3	H24-N1-C2-C3 -162°; N1-C2-C3-N4 -128°; C5-C6-C7-O8 -172°; C6-C7-O9-C10 117°; C7-O9-C10-O11 -11°; hydrogen bond N20-H···O11 2.08 Å	3.24

**CN(C)N1CC[C@H](C#N)C1**

conformer	shape	relative energy (kJ/mol)
1	C1-N2-N4-C5 -153°	0.00
2	C1-N2-N4-C5 -40°	2.62
3	C1-N2-N4-C5 153°	2.86
4	C1-N2-N4-C5 64°	6.72

**c1ncc(OC2CCCNCCC2)s1**

conformer	shape	relative energy (kJ/mol)
1	C3-C4-O5-C6 -1°; C4-O5-C6-C7 -79°	0.00
2	C3-C4-O5-C6 141°; C4-O5-C6-C7 -66°	0.06
3	C3-C4-O5-C6 -135°; C4-O5-C6-C7 64°	0.54
4	C3-C4-O5-C6 -4°; C4-O5-C6-C7 -76°	1.13
5	C3-C4-O5-C6 135°; C4-O5-C6-C7 167°	1.94

**O=C(O)C[C@H]1N[C@@H]1B(O)O**

conformer	shape	relative energy (kJ/mol)
1	O1-C2-O3-H11 1°; O1-C2-C4-C5 -94°; C2-C4-C5-N6 68°; N6-C7-B8-O9 -5°; C7-B8-O9-H17 6°; hydrogen bond O9-H···N6 2.19 Å	0.00
2	O1-C2-O3-H11 -1°; O1-C2-C4-C5 123°; C2-C4-C5-N6 -154°; N6-C7-B8-O9 176°; C7-B8-O9-H17 179°; hydrogen bond O10-H···N6 2.21 Å	2.17
3	O1-C2-O3-H11 0°; O1-C2-C4-C5 -91°; C2-C4-C5-N6 -155°; N6-C7-B8-O9 -22°; C7-B8-O9-H17 -178°	5.16
4	O1-C2-O3-H11 -175°; O1-C2-C4-C5 132°; C2-C4-C5-N6 64°; N6-C7-B8-O9 -21°; C7-B8-O9-H17 -178°; hydrogen bond O3-H···N6 1.90 Å	11.11
5	O1-C2-O3-H11 0°; O1-C2-C4-C5 -96°; C2-C4-C5-N6 -159°; N6-C7-B8-O9 -4°; C7-B8-O9-H17 5°; hydrogen bond O9-H···N6 2.22 Å	12.66

**C=C[C@H](OC/C=C/CCl)S(C)(=O)=O**

conformer	shape	relative energy (kJ/mol)
1	C1-C2-C3-O4 -2°; C2-C3-O4-C5 149°; C3-O4-C5-C6 -180°; O4-C5-C6-C7 -122°; C6-C7-C8-Cl9 -118°	0.00
2	C1-C2-C3-O4 -3°; C2-C3-O4-C5 148°; C3-O4-C5-C6 -178°; O4-C5-C6-C7 -123°; C6-C7-C8-Cl9 118°	0.20
3	C1-C2-C3-O4 -3°; C2-C3-O4-C5 147°; C3-O4-C5-C6 177°; O4-C5-C6-C7 119°; C6-C7-C8-Cl9 -118°	1.28
4	C1-C2-C3-O4 -5°; C2-C3-O4-C5 144°; C3-O4-C5-C6 -80°; O4-C5-C6-C7 -120°; C6-C7-C8-Cl9 -2°	5.79
5	C1-C2-C3-O4 -127°; C2-C3-O4-C5 150°; C3-O4-C5-C6 -75°; O4-C5-C6-C7 -9°; C6-C7-C8-Cl9 -116°	8.43